**Conformers (computed, gas phase, atoms numbered as in the SMILES, hydrogens last, ±0.004 eV)**

**CC(=O)CNC(=O)c1cccc(O)c1**

| conformer | shape | relative energy (eV) |
| --- | --- | --- |
| 1 | C1-C2-C4-N5 178°; C2-C4-N5-C6 174°; C4-N5-C6-O7 2°; N5-C6-C8-C9 -16°; C11-C12-O13-H24 -179° | 0.000 |
| 2 | C1-C2-C4-N5 177°; C2-C4-N5-C6 174°; C4-N5-C6-O7 2°; N5-C6-C8-C9 -18°; C11-C12-O13-H24 -1° | 0.036 |
| 3 | C1-C2-C4-N5 177°; C2-C4-N5-C6 177°; C4-N5-C6-O7 1°; N5-C6-C8-C9 161°; C11-C12-O13-H24 0° | 0.037 |
| 4 | C1-C2-C4-N5 178°; C2-C4-N5-C6 178°; C4-N5-C6-O7 1°; N5-C6-C8-C9 160°; C11-C12-O13-H24 -179° | 0.040 |
| 5 | C1-C2-C4-N5 -166°; C2-C4-N5-C6 80°; C4-N5-C6-O7 11°; N5-C6-C8-C9 -19°; C11-C12-O13-H24 -179° | 0.067 |

**C=CC[C@@H]1C(=O)N[C@@H]1c1ccco1**

| conformer | shape | relative energy (eV) |
| --- | --- | --- |
| 1 | C1-C2-C3-C4 116°; C2-C3-C4-C5 175°; N7-C8-C9-C10 -19° | 0.000 |
| 2 | C1-C2-C3-C4 -114°; C2-C3-C4-C5 175°; N7-C8-C9-C10 135° | 0.001 |
| 3 | C1-C2-C3-C4 -122°; C2-C3-C4-C5 -72°; N7-C8-C9-C10 -9° | 0.004 |
| 4 | C1-C2-C3-C4 -1°; C2-C3-C4-C5 176°; N7-C8-C9-C10 -26° | 0.007 |

**C=C[C@@H](OC(=O)CN(C)C)[C@H]1CO1**

| conformer | shape | relative energy (eV) |
| --- | --- | --- |
| 1 | C1-C2-C3-O4 -4°; C2-C3-O4-C5 -93°; C3-O4-C5-O6 0°; O4-C5-C7-N8 178°; C5-C7-N8-C9 -65° | 0.000 |
| 2 | C1-C2-C3-O4 117°; C2-C3-O4-C5 -85°; C3-O4-C5-O6 -2°; O4-C5-C7-N8 -179°; C5-C7-N8-C9 70° | 0.025 |
| 3 | C1-C2-C3-O4 3°; C2-C3-O4-C5 -154°; C3-O4-C5-O6 -1°; O4-C5-C7-N8 178°; C5-C7-N8-C9 71° | 0.036 |
| 4 | C1-C2-C3-O4 4°; C2-C3-O4-C5 -153°; C3-O4-C5-O6 -2°; O4-C5-C7-N8 -97°; C5-C7-N8-C9 -65° | 0.042 |

**O=C(Nc1cc2ncccc2cn1)c1cccs1**

| conformer | shape | relative energy (eV) |
| --- | --- | --- |
| 1 | O1-C2-N3-C4 1°; C2-N3-C4-C5 4°; O1-C2-C14-C15 -170° | 0.000 |
| 2 | O1-C2-N3-C4 0°; C2-N3-C4-C5 1°; O1-C2-C14-C15 7° | 0.013 |
| 3 | O1-C2-N3-C4 153°; C2-N3-C4-C5 -14°; O1-C2-C14-C15 145° | 0.249 |

**CC(=S)OCCF**

| conformer | shape | relative energy (eV) |
| --- | --- | --- |
| 1 | C1-C2-O4-C5 -179°; C2-O4-C5-C6 179°; O4-C5-C6-F7 -70° | 0.000 |
| 2 | C1-C2-O4-C5 -180°; C2-O4-C5-C6 85°; O4-C5-C6-F7 67° | 0.010 |
| 3 | C1-C2-O4-C5 179°; C2-O4-C5-C6 178°; O4-C5-C6-F7 178° | 0.045 |
| 4 | C1-C2-O4-C5 179°; C2-O4-C5-C6 88°; O4-C5-C6-F7 175° | 0.063 |

**NC(=O)c1cccc(C(=O)OCCl)c1**

| conformer | shape | relative energy (eV) |
| --- | --- | --- |
| 1 | H15-N1-C2-O3 163°; N1-C2-C4-C5 165°; C7-C8-C9-O10 179°; C8-C9-O11-C12 177°; C9-O11-C12-Cl13 -85° | 0.000 |
| 2 | H15-N1-C2-O3 -159°; N1-C2-C4-C5 20°; C7-C8-C9-O10 0°; C8-C9-O11-C12 178°; C9-O11-C12-Cl13 -84° | 0.023 |
| 3 | H15-N1-C2-O3 162°; N1-C2-C4-C5 164°; C7-C8-C9-O10 -178°; C8-C9-O11-C12 -180°; C9-O11-C12-Cl13 180° | 0.060 |
| 4 | H15-N1-C2-O3 162°; N1-C2-C4-C5 165°; C7-C8-C9-O10 1°; C8-C9-O11-C12 179°; C9-O11-C12-Cl13 -177° | 0.064 |
| 5 | H15-N1-C2-O3 9°; N1-C2-C4-C5 -21°; C7-C8-C9-O10 -2°; C8-C9-O11-C12 180°; C9-O11-C12-Cl13 178° | 0.097 |